Calculated bond dissociation enthalpies (isolated molecules, 298.15 K, some bonds left out, ±0.4 kcal/mol):

**O=C(CCCF)OO**

bond: radicals formed, bond dissociation enthalpy (kcal/mol)
C-C: [CH2]C(=O)OO + [CH2]CF, 87.4
C-C: [CH2]CC(=O)OO + [CH2]F, 92.7
C-F: [CH2]CCC(=O)OO + [F] (fluorine atom), 113.6
C-O: O=[C]CCCF + [O]O, 82.6
O-O: [O]C(=O)CCCF + [OH] (hydroxyl radical), 46.2
C-H: O=C([CH]CCF)OO + [H] (hydrogen atom), 95.0
C-H: O=C(C[CH]CF)OO + [H] (hydrogen atom), 101.2
C-H: O=C(CC[CH]F)OO + [H] (hydrogen atom), 100.1
O-H: [O]OC(=O)CCCF + [H] (hydrogen atom), 96.6

**O=C(O)CCCCCl**

C-O: O=[C]CCCCCl + [OH] (hydroxyl radical), 109.7
C-C: O=[C]O + [CH2]CCCCl, 93.4
C-C: [CH2]C(=O)O + [CH2]CCCl, 86.7
C-C: [CH2]CC(=O)O + [CH2]CCl, 89.6
C-C: [CH2]CCC(=O)O + [CH2]Cl, 89.1
C-Cl: [CH2]CCCC(=O)O + [Cl] (chlorine atom), 85.3
O-H: [O]C(=O)CCCCCl + [H] (hydrogen atom), 110.1
C-H: O=C(O)[CH]CCCCl + [H] (hydrogen atom), 94.4
C-H: O=C(O)C[CH]CCCl + [H] (hydrogen atom), 100.6
C-H: O=C(O)CC[CH]CCl + [H] (hydrogen atom), 98.3
C-H: O=C(O)CCC[CH]Cl + [H] (hydrogen atom), 97.4

**O=C(O)CCCF**

C-O: O=[C]CCCF + [OH] (hydroxyl radical), 109.9
C-C: O=[C]O + [CH2]CCF, 93.8
C-C: [CH2]C(=O)O + [CH2]CF, 87.6
C-C: [CH2]CC(=O)O + [CH2]F, 92.7
C-F: [CH2]CCC(=O)O + [F] (fluorine atom), 113.8
O-H: [O]C(=O)CCCF + [H] (hydrogen atom), 110.3
C-H: O=C(O)[CH]CCF + [H] (hydrogen atom), 95.0
C-H: O=C(O)C[CH]CF + [H] (hydrogen atom), 101.0
C-H: O=C(O)CC[CH]F + [H] (hydrogen atom), 100.1

**O=CCCCBr**

C-C: [CH]=O (formyl radical) + [CH2]CCBr, 84.6
C-C: [CH2]C=O + [CH2]CBr, 81.5
C-C: [CH2]CC=O + [CH2]Br, 90.4
C-Br: [CH2]CCC=O + [Br] (bromine atom), 72.0
C-H: O=[C]CCCBr + [H] (hydrogen atom), 89.8
C-H: O=C[CH]CCBr + [H] (hydrogen atom), 91.9
C-H: O=CC[CH]CBr + [H] (hydrogen atom), 97.3
C-H: O=CCC[CH]Br + [H] (hydrogen atom), 99.1